Deprotonation enthalpies (computed, isolated molecules, 298.15 K, from a machine-learned potential, ±1.9 kJ/mol):

O=CN1CCNCC1

ion formed: atom, deprotonation enthalpy (kJ/mol)
O=CN1CC[N-]CC1: N, 1586

O=C(O)c1ccon1

O=C([O-])c1ccon1: O, 1402

C=CCC(O)CC(C)=O

C=CCC(O)CC([CH2-])=O: C, 1484
C=CCC(O)[CH-]C(C)=O: C, 1487
C=CCC([O-])CC(C)=O: O, 1515

CC(=O)CP(=O)(O)O

CC(=O)CP(=O)([O-])O: O, 1361